## Effects of one substituent, computed (gas phase, 298.15 K, ±0.6 kcal/mol)

### Bond dissociation enthalpy

substituent	molecule	product	bond dissociation enthalpy (kcal/mol)
acetamido	CC(=O)Nc1ccc(C=O)cc1	CC(=O)Nc1c[c]c(C=O)cc1 + [H]	113.2
vinyl	C=Cc1ccc(C=O)cc1	C=Cc1c[c]c(C=O)cc1 + [H]	113.3
ethynyl	C#Cc1ccc(C=O)cc1	C#Cc1c[c]c(C=O)cc1 + [H]	113.6
formyl	O=Cc1ccc(C=O)cc1	O=Cc1[c]cc(C=O)cc1 + [H]	113.5
hydroxymethyl	O=Cc1ccc(CO)cc1	O=Cc1[c]cc(CO)cc1 + [H]	113.5

substituent	molecule	product	bond dissociation enthalpy (kcal/mol)
vinyl	C=Cc1nc2ccc(C#N)cc2[nH]1	C=CC1=Nc2ccc(C#N)cc2[N]1 + [H]	98.4
ethyl	CCc1nc2ccc(C#N)cc2[nH]1	CCC1=Nc2ccc(C#N)cc2[N]1 + [H]	101.0
acetoxy	CC(=O)Oc1nc2ccc(C#N)cc2[nH]1	CC(=O)OC1=Nc2ccc(C#N)cc2[N]1 + [H]	102.3
carboxy	N#Cc1ccc2nc(C(=O)O)[nH]c2c1	N#Cc1ccc2c(c1)[N]C(C(=O)O)=N2 + [H]	108.4
hydroxy	N#Cc1ccc2nc(O)[nH]c2c1	N#Cc1ccc2c(c1)[N]C(O)=N2 + [H]	96.8

### Deprotonation enthalpy

substituent	molecule	product	deprotonation enthalpy (kcal/mol)
fluoro	CS(=O)(=O)C(F)NC(=O)c1ccccc1	CS(=O)(=O)C(F)[N-]C(=O)c1ccccc1	330.7
chloro	CS(=O)(=O)C(Cl)NC(=O)c1ccccc1	CS(=O)(=O)C(Cl)[N-]C(=O)c1ccccc1	329.2
acetoxy	CC(=O)OC(NC(=O)c1ccccc1)S(C)(=O)=O	CC(=O)OC([N-]C(=O)c1ccccc1)S(C)(=O)=O	331.8
isopropyl	CC(C)C(NC(=O)c1ccccc1)S(C)(=O)=O	CC(C)C([N-]C(=O)c1ccccc1)S(C)(=O)=O	336.4
methylsulfonyl	CS(=O)(=O)C(NC(=O)c1ccccc1)S(C)(=O)=O	CS(=O)(=O)C([N-]C(=O)c1ccccc1)S(C)(=O)=O	324.7